**Bond lengths and angles, computed (isolated molecules, atoms numbered as in the SMILES, hydrogens last)**

CO[C@H]1COC[C@H](C(C)=O)[C@@H]1S[C@H](n1nc(C)c(O)n1)S(N)(=O)=O:

| bond | length (Å) |
| --- | --- |
| C1-O2 | 1.412 |
| O2-C3 | 1.411 |
| C3-C4 | 1.525 |
| C4-O5 | 1.414 |
| O5-C6 | 1.413 |
| C6-C7 | 1.525 |
| C7-C8 | 1.522 |
| C8-C9 | 1.502 |
| C8=O10 | 1.215 |
| C7-C11 | 1.538 |
| C11-S12 | 1.828 |
| S12-C13 | 1.827 |
| C13-N14 | 1.426 |
| N14:N15 | 1.336 |
| N15:C16 | 1.328 |
| C16-C17 | 1.485 |
| C16:C18 | 1.413 |
| C18-O19 | 1.338 |
| C18:N20 | 1.321 |
| C13-S21 | 1.819 |
| S21-N22 | 1.622 |
| S21=O23 | 1.421 |
| S21=O24 | 1.424 |
| C11-C3 | 1.528 |
| N20:N14 | 1.340 |
| C1-H25 | 1.094 |
| C1-H26 | 1.091 |
| C1-H27 | 1.086 |
| C3-H28 | 1.098 |
| C4-H29 | 1.096 |
| C4-H30 | 1.087 |
| C6-H31 | 1.099 |
| C6-H32 | 1.088 |
| C7-H33 | 1.092 |
| C9-H34 | 1.091 |
| C9-H35 | 1.086 |
| C9-H36 | 1.090 |
| C11-H37 | 1.087 |
| C13-H38 | 1.088 |
| C17-H39 | 1.089 |
| C17-H40 | 1.088 |
| C17-H41 | 1.086 |
| O19-H42 | 0.967 |
| N22-H43 | 1.014 |
| N22-H44 | 1.011 |

| angle | value (degrees) |
| --- | --- |
| C1-O2-C3 | 113.9 |
| O2-C3-C4 | 113.4 |
| O2-C3-C11 | 105.2 |
| C4-C3-C11 | 110.0 |
| C3-C4-O5 | 112.1 |
| C4-O5-C6 | 111.9 |
| O5-C6-C7 | 110.3 |
| C6-C7-C8 | 116.1 |
| C6-C7-C11 | 109.8 |
| C8-C7-C11 | 111.3 |
| C7-C8-C9 | 119.3 |
| C7-C8-O10 | 119.2 |
| C9-C8-O10 | 121.5 |
| C7-C11-S12 | 111.2 |

CO[C@H]1COC[C@H](C(F)(F)C(=O)OCO)C[C@@H]1S(C)(=O)=O:

| bond | length (Å) |
| --- | --- |
| C1-O2 | 1.415 |
| O2-C3 | 1.418 |
| C3-C4 | 1.527 |
| C4-O5 | 1.415 |
| O5-C6 | 1.412 |
| C6-C7 | 1.530 |
| C7-C8 | 1.520 |
| C8-F9 | 1.355 |
| C8-F10 | 1.354 |
| C8-C11 | 1.536 |
| C11=O12 | 1.205 |
| C11-O13 | 1.325 |
| O13-C14 | 1.450 |
| C14-O15 | 1.376 |
| C7-C16 | 1.531 |
| C16-C17 | 1.531 |
| C17-S18 | 1.813 |
| S18-C19 | 1.765 |
| S18=O20 | 1.436 |
| S18=O21 | 1.437 |
| C17-C3 | 1.521 |
| C1-H22 | 1.086 |
| C1-H23 | 1.093 |
| C1-H24 | 1.093 |
| C3-H25 | 1.096 |
| C4-H26 | 1.090 |
| C4-H27 | 1.094 |
| C6-H28 | 1.090 |
| C6-H29 | 1.095 |
| C7-H30 | 1.093 |
| C14-H31 | 1.088 |
| C14-H32 | 1.082 |
| O15-H33 | 0.962 |
| C16-H34 | 1.091 |
| C16-H35 | 1.089 |
| C17-H36 | 1.092 |
| C19-H37 | 1.088 |
| C19-H38 | 1.083 |
| C19-H39 | 1.086 |

| angle | value (degrees) |
| --- | --- |
| C1-O2-C3 | 112.7 |
| O2-C3-C4 | 111.6 |
| O2-C3-C17 | 106.8 |
| C4-C3-C17 | 112.1 |
| C3-C4-O5 | 113.6 |
| C4-O5-C6 | 113.6 |
| O5-C6-C7 | 112.8 |
| C6-C7-C8 | 109.7 |
| C6-C7-C16 | 114.1 |
| C8-C7-C16 | 109.8 |
| C7-C8-F9 | 110.5 |
| C7-C8-F10 | 110.3 |
| C7-C8-C11 | 111.9 |
| F9-C8-F10 | 107.0 |